Bond dissociation enthalpies, calculated (gas phase, 298.15 K, machine-learned potential, ±2 kJ/mol)

C#CCC=CC(F)(F)F

| bond | radicals formed | bond dissociation enthalpy (kJ/mol) |
| --- | --- | --- |
| C-C | [C]#C + [CH2]C=CC(F)(F)F | 463.4 |
| C-C | C#C[CH2] + [CH]=CC(F)(F)F | 384.7 |
| C-C | [CH]=CCC#C + F[C](F)F | 463.8 |
| C-F | C#CCC=C[C](F)F + fluorine atom ([F]) | 494.9 |
| C-H | [C]#CCC=CC(F)(F)F + hydrogen atom ([H]) | 559.4 |
| C-H | C#C[CH]C=CC(F)(F)F + hydrogen atom ([H]) | 333.8 |
| C-H | C#CC[C]=CC(F)(F)F + hydrogen atom ([H]) | 465.6 |
| C-H | C#CCC=[C]C(F)(F)F + hydrogen atom ([H]) | 481.9 |

C#CCC=CCC(=C)C

| bond | radicals formed | bond dissociation enthalpy (kJ/mol) |
| --- | --- | --- |
| C-C | [C]#C + [CH2]C=CCC(=C)C | 460.6 |
| C-C | C#C[CH2] + [CH]=CCC(=C)C | 375.8 |
| C-C | [CH]=CCC#C + [CH2]C(=C)C | 371.7 |
| C-C | C#CCC=C[CH2] + C=[C]C | 352.5 |
| C-C | C#CCC=CC[C]=C + methyl radical ([CH3]) | 417.1 |
| C-H | [C]#CCC=CCC(=C)C + hydrogen atom ([H]) | 558.0 |
| C-H | C#C[CH]C=CCC(=C)C + hydrogen atom ([H]) | 328.6 |
| C-H | C#CC[C]=CCC(=C)C + hydrogen atom ([H]) | 459.5 |
| C-H | C#CCC=[C]CC(=C)C + hydrogen atom ([H]) | 456.8 |
| C-H | C#CCC=C[CH]C(=C)C + hydrogen atom ([H]) | 329.0 |
| C-H | [CH]=C(C)CC=CCC#C + hydrogen atom ([H]) | 469.1 |
| C-H | C#CCC=CCC([CH2])=C + hydrogen atom ([H]) | 373.8 |

C#CCC=CCC(=O)OC

| bond | radicals formed | bond dissociation enthalpy (kJ/mol) |
| --- | --- | --- |
| C-C | [C]#C + [CH2]C=CCC(=O)OC | 460.3 |
| C-C | C#C[CH2] + [CH]=CCC(=O)OC | 375.2 |
| C-C | [CH]=CCC#C + [CH2]C(=O)OC | 408.0 |
| C-C | C#CCC=C[CH2] + CO[C]=O | 328.9 |
| C-O | C#CCC=CC[C]=O + methoxy radical (C[O]) | 418.1 |
| C-O | C#CCC=CCC([O])=O + methyl radical ([CH3]) | 365.9 |
| C-H | [C]#CCC=CCC(=O)OC + hydrogen atom ([H]) | 558.2 |
| C-H | C#C[CH]C=CCC(=O)OC + hydrogen atom ([H]) | 330.2 |
| C-H | C#CC[C]=CCC(=O)OC + hydrogen atom ([H]) | 459.3 |
| C-H | C#CCC=[C]CC(=O)OC + hydrogen atom ([H]) | 463.5 |
| C-H | C#CCC=C[CH]C(=O)OC + hydrogen atom ([H]) | 339.5 |
| C-H | C#CCC=CCC(=O)O[CH2] + hydrogen atom ([H]) | 415.8 |

C#CCC=CCC1CC1

| bond | radicals formed | bond dissociation enthalpy (kJ/mol) |
| --- | --- | --- |
| C-C | [C]#C + [CH2]C=CCC1CC1 | 460.7 |
| C-C | C#C[CH2] + [CH]=CCC1CC1 | 375.5 |
| C-C | [CH]=CCC#C + [CH2]C1CC1 | 414.2 |
| C-C | C#CCC=C[CH2] + [CH]1CC1 | 352.0 |
| C-H | [C]#CCC=CCC1CC1 + hydrogen atom ([H]) | 557.8 |
| C-H | C#C[CH]C=CCC1CC1 + hydrogen atom ([H]) | 328.4 |
| C-H | C#CC[C]=CCC1CC1 + hydrogen atom ([H]) | 459.2 |
| C-H | C#CCC=[C]CC1CC1 + hydrogen atom ([H]) | 455.7 |
| C-H | C#CCC=C[CH]C1CC1 + hydrogen atom ([H]) | 351.4 |
| C-H | C#CCC=CC[C]1CC1 + hydrogen atom ([H]) | 445.9 |
| C-H | C#CCC=CCC1[CH]C1 + hydrogen atom ([H]) | 455.6 |

C#CCC=CCC=C

| bond | radicals formed | bond dissociation enthalpy (kJ/mol) |
| --- | --- | --- |
| C-C | [C]#C + [CH2]C=CCC=C | 460.5 |
| C-C | C#C[CH2] + [CH]=CCC=C | 375.6 |
| C-C | [CH]=CCC#C + allyl radical ([CH2]C=C) | 364.3 |
| C-C | C#CCC=C[CH2] + vinyl radical ([CH]=C) | 359.4 |
| C-H | [C]#CCC=CCC=C + hydrogen atom ([H]) | 558.0 |
| C-H | C#C[CH]C=CCC=C + hydrogen atom ([H]) | 328.8 |
| C-H | C#CC[C]=CCC=C + hydrogen atom ([H]) | 459.5 |
| C-H | C#CCC=[C]CC=C + hydrogen atom ([H]) | 457.2 |
| C-H | C#CCC=C[CH]C=C + hydrogen atom ([H]) | 326.0 |
| C-H | C#CCC=CC[C]=C + hydrogen atom ([H]) | 451.4 |
| C-H | [CH]=CCC=CCC#C + hydrogen atom ([H]) | 466.8 |

C#CCC=CCCC

| bond | radicals formed | bond dissociation enthalpy (kJ/mol) |
| --- | --- | --- |
| C-C | [C]#C + [CH2]C=CCCC | 460.8 |
| C-C | C#C[CH2] + [CH]=CCCC | 375.4 |
| C-C | [CH]=CCC#C + [CH2]CC | 425.4 |
| C-C | C#CCC=C[CH2] + ethyl radical ([CH2]C) | 311.5 |
| C-C | C#CCC=CC[CH2] + methyl radical ([CH3]) | 375.5 |
| C-H | [C]#CCC=CCCC + hydrogen atom ([H]) | 557.7 |
| C-H | C#C[CH]C=CCCC + hydrogen atom ([H]) | 328.4 |
| C-H | C#CC[C]=CCCC + hydrogen atom ([H]) | 459.2 |
| C-H | C#CCC=[C]CCC + hydrogen atom ([H]) | 455.4 |
| C-H | C#CCC=C[CH]CC + hydrogen atom ([H]) | 359.5 |
| C-H | C#CCC=CC[CH]C + hydrogen atom ([H]) | 414.4 |
| C-H | C#CCC=CCC[CH2] + hydrogen atom ([H]) | 424.0 |